Geometry, calculated (gas phase, Å, at the energy minimum)

26
C11H12N2O
H 0.9291 1.1628 -3.2695
C -2.6901 -0.8264 1.0014
C 0.5697 1.0699 -1.1720
H 3.0529 1.8529 -0.5334
H -0.0091 1.9983 -1.1642
O 3.5110 2.1134 -1.3429
C 0.9244 0.3274 1.0714
C -2.5656 -2.0702 1.6223
N -4.6613 -3.5543 1.9788
N 1.3210 1.0160 0.0775
H 2.0925 0.1677 -2.3988
C -3.7261 -2.8902 1.8195
H 1.5915 0.3026 1.9317
H -1.6695 0.9300 0.3408
C 2.5030 2.2671 -2.3215
H 0.7629 -2.0484 2.2280
H -3.6632 -0.4844 0.6815
H -0.1314 0.2379 -1.2739
C -1.3183 -2.5149 2.0640
H 1.9473 3.2008 -2.1648
H 3.0139 2.3495 -3.2795
C 1.5271 1.1006 -2.3574
C -0.3092 -0.4811 1.2269
C -0.2037 -1.7139 1.8757
H -1.2338 -3.4734 2.5544
C -1.5651 -0.0398 0.8041
SMILES: N#Cc1ccc(/C=N\CCCO)cc1

31
C15H13N3
H 2.5021 -0.1950 -0.1113
C 1.5021 -1.7848 0.9102
C -1.6513 2.8839 -1.9969
H -4.5271 2.1057 -0.3905
H -3.5016 -0.1285 -0.4743
C 2.7442 -2.8711 2.6757
C -3.5577 1.9754 -0.8540
C 2.5866 -0.9363 0.6695
C 3.7411 -1.0521 1.4215
N 5.9947 -2.2517 3.8228
N -3.5032 4.3369 -1.4095
C -1.0827 1.6219 -2.0477
H -0.8951 -1.1137 -2.6034
H 4.5842 -0.4011 1.2422
C -1.7379 0.5154 -1.5069
H -1.8107 -1.5974 -1.1683
C 3.8225 -2.0234 2.4261
H -4.1837 4.4750 -0.6812
H -2.8542 5.1049 -1.4512
C 0.2694 -1.6842 0.1133
C 5.0231 -2.1490 3.2006
C -1.1113 -0.8521 -1.5657
H 0.7490 -3.4006 2.1044
C -2.9005 3.0767 -1.3991
H 2.8168 -3.6167 3.4536
H -1.1315 3.7298 -2.4286
C -2.9761 0.7135 -0.9070
H -0.1119 1.4911 -2.5069
N 0.1573 -0.8670 -0.8519
C 1.5892 -2.7453 1.9165
H -0.5458 -2.3601 0.3982
SMILES: N#Cc1ccc(/C=N/Cc2ccc(N)cc2)cc1

31
C15H13N3
H 1.3586 0.4555 1.8813
N -3.1148 -5.1328 2.0117
C -3.8033 -2.0741 0.4497
C 0.9558 1.5513 0.0814
C -2.9348 -4.1124 1.4943
H 3.7215 0.0328 1.3524
C -1.4109 -2.3954 0.6394
C 3.1081 0.5964 0.6612
H -0.5751 -3.0088 0.9425
C 3.6640 1.0684 -0.5282
C -2.2818 -0.3784 -0.3645
H -0.8230 1.0792 1.1667
C -3.5803 -0.8545 -0.1695
H -0.1890 -0.8240 -0.1468
H 3.2613 2.1433 -2.3421
N -1.3322 1.8977 -0.7414
C -2.1048 0.9320 -1.0414
C -1.1988 -1.1654 0.0341
H -2.7474 1.0865 -1.9076
C -0.4843 1.8249 0.4419
C -2.7138 -2.8464 0.8570
H -0.5564 2.8034 0.9209
H 0.8961 2.5671 -1.8033
H 5.4042 1.4254 -1.5076
H -4.8076 -2.4357 0.6136
C 1.5145 2.0174 -1.1077
H -4.4208 -0.2582 -0.4987
C 2.8475 1.7785 -1.4107
C 1.7718 0.8362 0.9549
H 5.5877 0.6157 -0.0705
N 4.9882 0.7742 -0.8628
SMILES: N#Cc1ccc(/C=N\Cc2ccc(N)cc2)cc1

19
C9H7BrN2
C 2.1824 -0.4031 3.3197
H -0.6286 0.7871 -4.4952
H -1.7895 -0.8399 -1.3804
N 2.8595 -0.5079 4.2536
C 1.0893 -0.0252 -0.2179
C 1.9075 -0.1467 0.8984
Br -3.0421 0.5912 -3.7680
C -1.2210 0.0872 -1.2627
H 1.5217 0.0803 -1.2012
H 2.9826 -0.1395 0.7927
H -1.9299 -0.1629 1.3084
N -0.5126 0.3601 -2.4958
C -0.8537 -0.1614 1.1928
C -0.0483 -0.2839 2.3124
C -1.1261 0.5782 -3.5592
H -0.4823 -0.3813 3.2965
C -0.2950 -0.0321 -0.0800
C 1.3411 -0.2769 2.1651
H -1.9550 0.8767 -1.0794
SMILES: N#Cc1ccc(C/N=C\Br)cc1

21
C10H8N2O
H -2.0189 -1.0623 -0.9458
C -1.0608 -1.2772 -0.4922
H -2.0392 1.0788 -0.0059
H -1.4838 3.0528 -0.8509
H -0.8949 -3.2160 -1.4085
H -1.5110 0.9560 1.6788
C 1.4634 -4.0054 -0.4560
C -1.1647 0.9648 0.6429
C 0.3725 4.1681 -0.4135
H 1.2957 4.0936 0.1812
C 1.4123 -1.8213 0.6564
N -0.2375 2.0777 0.5190
N 1.9938 -5.0112 -0.6759
C -0.4344 -2.4881 -0.7568
C -0.4665 -0.3378 0.3452
H 2.3759 -2.0395 1.0929
C -0.5604 3.0212 -0.2667
H 1.2453 0.1165 1.5535
C 0.7758 -0.6187 0.9161
C 0.8058 -2.7603 -0.1821
O 0.1315 5.1085 -1.1320
SMILES: N#Cc1ccc(C/N=C/C=O)cc1